# Calculated deprotonation enthalpies (gas phase, 298.15 K, ±0.03 eV)

## O=C(CC1CCC2CCC2C1)c1ccnnn1

| ion formed | atom | deprotonation enthalpy (eV) |
| --- | --- | --- |
| O=C([CH-]C1CCC2CCC2C1)c1ccnnn1 | C | 14.937 |

## O=C(CC1CCC2CCCCC2C1)C1CCCCC1

| ion formed | atom | deprotonation enthalpy (eV) |
| --- | --- | --- |
| O=C([CH-]C1CCC2CCCCC2C1)C1CCCCC1 | C | 15.815 |
| O=C(CC1CCC2CCCCC2C1)[C-]1CCCCC1 | C | 15.817 |

## O=C(CC1CCCCC(CC2CCCCN2)SC1)c1ccco1

| ion formed | atom | deprotonation enthalpy (eV) |
| --- | --- | --- |
| O=C([CH-]C1CCCCC(CC2CCCCN2)SC1)c1ccco1 | C | 15.392 |
| O=C(CC1CCCCC(CC2CCCC[N-]2)SC1)c1ccco1 | N | 16.514 |

## O=C(CC1CCCCC1)C1COC2COC21

| ion formed | atom | deprotonation enthalpy (eV) |
| --- | --- | --- |
| O=C(CC1CCCCC1)[C-]1COC2COC12 | C | 15.294 |
| O=C([CH-]C1CCCCC1)C1COC2COC21 | C | 15.546 |